Computed bonds broken and formed (gas phase, 298.15 K, bond dissociation enthalpies in kJ/mol, ±2 kJ/mol):

O=C1OC(F)CC1F + ammonia (N) → NF + O=C1CCC(F)O1; broken F-C in O=C1OC(F)CC1F 430.6, N-H in ammonia (N) 448.6; formed F-N in NF 291.8, C-H in O=C1CCC(F)O1 401.1; ΔH 879.2 - 692.9 = 186.3 kJ/mol

O=C1OC(O)CC1CO + ammonia (N) → NC1CC(O)OC1=O + methanol (CO); broken C-C in O=C1OC(O)CC1CO 351.3, N-H in ammonia (N) 448.6; formed C-N in NC1CC(O)OC1=O 342.6, C-H in methanol (CO) 401.6; ΔH 799.9 - 744.2 = 55.7 kJ/mol